## Effects of one substituent (computed, isolated molecules, 298.15 K, ±2 kJ/mol)

### Bond dissociation enthalpy

substituent: molecule; product; bond dissociation enthalpy (kJ/mol)
4-aminophenyl: Nc1ccc(CC(=O)C(=O)CCCO)cc1; [CH2]c1ccc(N)cc1 + O=[C]C(=O)CCCO; 303.3
phenyl: O=C(CCCO)C(=O)Cc1ccccc1; O=[C]C(=O)CCCO + [CH2]c1ccccc1; 304.8
acetyl: CC(=O)CC(=O)C(=O)CCCO; [CH2]C(C)=O + O=[C]C(=O)CCCO; 330.1
methyl: CCC(=O)C(=O)CCCO; [CH2]C + O=[C]C(=O)CCCO; 352.5
carbamoyl: NC(=O)CC(=O)C(=O)CCCO; [CH2]C(N)=O + O=[C]C(=O)CCCO; 352.6
H: CC(=O)C(=O)CCCO; [CH3] + O=[C]C(=O)CCCO; 355.6
2-oxopropyl: CC(=O)CCC(=O)C(=O)CCCO; [CH2]CC(C)=O + O=[C]C(=O)CCCO; 360.2

carbamoyl: CSCNc1cccc(C(N)=O)c1; CSCNc1[c]c(C(N)=O)ccc1 + [H]; 460.8
tert-butyl: CSCNc1cccc(C(C)(C)C)c1; CSCNc1[c]c(C(C)(C)C)ccc1 + [H]; 462.7
dimethylamino: CSCNc1cccc(N(C)C)c1; CSCNc1[c]c(N(C)C)ccc1 + [H]; 463.5
methylthio: CSCNc1cccc(SC)c1; CSCNc1[c]c(SC)ccc1 + [H]; 466.3
cyclopropyl: CSCNc1cccc(C2CC2)c1; CSCNc1[c]c(C2CC2)ccc1 + [H]; 466.7
benzyl: CSCNc1cccc(Cc2ccccc2)c1; CSCNc1[c]c(Cc2ccccc2)ccc1 + [H]; 466.8
isopropyl: CSCNc1cccc(C(C)C)c1; CSCNc1[c]c(C(C)C)ccc1 + [H]; 466.9
H: CSCNc1ccccc1; CSCNc1[c]cccc1 + [H]; 468.6
aminomethyl: CSCNc1cccc(CN)c1; CSCNc1[c]c(CN)ccc1 + [H]; 469.6
methyl: CSCNc1cccc(C)c1; CSCNc1[c]c(C)ccc1 + [H]; 469.7
mercapto: CSCNc1cccc(S)c1; CSCNc1[c]c(S)ccc1 + [H]; 470.6
hydroxy: CSCNc1cccc(O)c1; CSCNc1[c]c(O)ccc1 + [H]; 472.7
amino: CSCNc1cccc(N)c1; CSCNc1[c]c(N)ccc1 + [H]; 472.9
trifluoromethyl: CSCNc1cccc(C(F)(F)F)c1; CSCNc1[c]c(C(F)(F)F)ccc1 + [H]; 475.4
formyl: CSCNc1cccc(C=O)c1; CSCNc1[c]c(C=O)ccc1 + [H]; 475.5
ethynyl: C#Cc1cccc(NCSC)c1; C#Cc1[c]c(NCSC)ccc1 + [H]; 475.8
carboxy: CSCNc1cccc(C(=O)O)c1; CSCNc1[c]c(C(=O)O)ccc1 + [H]; 476.9
cyano: CSCNc1cccc(C#N)c1; CSCNc1[c]c(C#N)ccc1 + [H]; 477.8
fluoro: CSCNc1cccc(F)c1; CSCNc1[c]c(F)ccc1 + [H]; 479.7
nitro: CSCNc1cccc([N+](=O)[O-])c1; CSCNc1[c]c([N+](=O)[O-])ccc1 + [H]; 482.0

### Deprotonation enthalpy

substituent: molecule; product; deprotonation enthalpy (kJ/mol)
nitro: O=C1CC([N+](=O)[O-])CCN1F; O=C1C[C-]([N+](=O)[O-])CCN1F; 1432.4
formyl: O=CC1CCN(F)C(=O)C1; O=C[C-]1CCN(F)C(=O)C1; 1454.8
acetyl: CC(=O)C1CCN(F)C(=O)C1; CC(=O)[C-]1CCN(F)C(=O)C1; 1474.8
carboxy: O=C(O)C1CCN(F)C(=O)C1; O=C(O)[C-]1CCN(F)C(=O)C1; 1477.0
methylsulfonyl: CS(=O)(=O)C1CCN(F)C(=O)C1; CS(=O)(=O)[C-]1CCN(F)C(=O)C1; 1482.7
methoxycarbonyl: COC(=O)C1CCN(F)C(=O)C1; COC(=O)[C-]1CCN(F)C(=O)C1; 1492.0
cyano: N#CC1CCN(F)C(=O)C1; N#C[C-]1CCN(F)C(=O)C1; 1495.6
carbamoyl: NC(=O)C1CCN(F)C(=O)C1; NC(=O)[C-]1CCN(F)C(=O)C1; 1509.2